Calculated isomers (gas phase, 298.15 K)

C7H12O2S (±0.2 kcal/mol)

{"isomer": "CS[C@H]1C[C@H](C(C)=O)CO1", "delta_h_relative_to_the_lowest_isomer_listed_kcal_per_mol": 0.0}
{"isomer": "CS[C@H]1C[C@@H](C(C)=O)CO1", "delta_h_relative_to_the_lowest_isomer_listed_kcal_per_mol": 0.6}

C7H10BrNO2 (±0.5 kcal/mol)

{"isomer": "NC(=O)[C@H]1CCC(=O)[C@H](Br)C1", "delta_h_relative_to_the_lowest_isomer_listed_kcal_per_mol": 0.0}
{"isomer": "CC(=O)N[C@H]1CC[C@@H](Br)C1=O", "delta_h_relative_to_the_lowest_isomer_listed_kcal_per_mol": 7.0}
{"isomer": "C[C@H](CBr)OC(=O)CCC#N", "delta_h_relative_to_the_lowest_isomer_listed_kcal_per_mol": 13.1}
{"isomer": "CC(=O)[C@H]1CCN(Br)C(=O)C1", "delta_h_relative_to_the_lowest_isomer_listed_kcal_per_mol": 29.9}
{"isomer": "C=CO[C@H](/C=C/Br)NC(C)=O", "delta_h_relative_to_the_lowest_isomer_listed_kcal_per_mol": 43.1}
{"isomer": "C=C[C@H](N/C=C\\Br)C(=O)OC", "delta_h_relative_to_the_lowest_isomer_listed_kcal_per_mol": 46.4}